## Calculated tautomers (gas phase, 298.15 K, ±1.7 kJ/mol)

tautomer A: tautomer B | ΔH (A to B) (kJ/mol) | ΔG (A to B) (kJ/mol) | B at equilibrium (%)
c1cnc2n[nH]nc2n1: c1cnc2[nH]nnc2n1 | -5.6 | -8.0 | 96
c1c[nH]c2nnnc-2n1: c1cnc2[nH]nnc2n1 | -74.0 | -73.8 | >99
N=C(O)N1CCN([N+](=O)[O-])CC1: NC(=O)N1CCN([N+](=O)[O-])CC1 | -63.8 | -63.4 | >99
C[Si](C)(C)C1=C(O)OC(=O)C1: C[Si](C)(C)C1CC(=O)OC1=O | -81.7 | -79.4 | >99
C[Si](C)(C)C1C=C(O)OC1=O: C[Si](C)(C)C1CC(=O)OC1=O | -86.1 | -84.4 | >99
C[Si](C)(C)c1cc(O)oc1O: C[Si](C)(C)C1CC(=O)OC1=O | -148.5 | -144.2 | >99
OC=C1CC1[SiH3]: O=CC1CC1[SiH3] | -84.8 | -83.5 | >99
N=C(N)C(O)OCO: NC(N)C(=O)OCO | -35.5 | -37.9 | >99
NC(N)=C(O)OCO: NC(N)C(=O)OCO | -95.9 | -95.5 | >99
C=C(O)C(Cl)CO: CC(=O)C(Cl)CO | -49.6 | -51.4 | >99
CC(O)=C(Cl)CO: CC(=O)C(Cl)CO | -38.0 | -37.3 | >99
C=C(O)C=CCc1ccccc1: CC(=O)C=CCc1ccccc1 | -42.6 | -44.6 | >99
C=C(O)CC=Cc1ccccc1: CC(=O)C=CCc1ccccc1 | -45.9 | -46.7 | >99
CC(O)=CC=Cc1ccccc1: CC(=O)C=CCc1ccccc1 | -19.3 | -19.4 | >99
CC(=O)CC=Cc1ccccc1: CC(=O)C=CCc1ccccc1 | 0.8 | 2.1 | 30
COCCC(C)=NO: COCCC(C)N=O | 73.5 | 71.0 | <1
NCC1=NNC(=S)C1: NCc1cc(S)[nH]n1 | -26.5 | -28.0 | >99
NCC1=NN=C(S)C1: NCc1cc(S)[nH]n1 | -65.5 | -66.0 | >99
NCc1cc(=S)[nH][nH]1: NCc1cc(S)[nH]n1 | -39.0 | -42.7 | >99
NCc1cc(S)n[nH]1: NCc1cc(S)[nH]n1 | 5.1 | 4.4 | 15
CS(=O)NC=C(O)O: CS(=O)NCC(=O)O | -65.5 | -70.5 | >99
N#Cc1c[nH]c(=O)[nH]1: N#Cc1c[nH]c(O)n1 | 27.9 | 29.0 | <1
N#Cc1cnc(O)[nH]1: N#Cc1c[nH]c(O)n1 | -1.5 | -1.2 | 62
N=C(O)C1NC(=O)N=C1O: NC(=O)C1NC(=O)NC1=O | -128.2 | -131.3 | >99
NC(O)=C1NC(=O)NC1=O: NC(=O)C1NC(=O)NC1=O | -52.5 | -53.7 | >99
N=C(O)C1NC(O)=NC1=O: NC(=O)C1NC(=O)NC1=O | -119.0 | -121.6 | >99
N=C(O)C1N=C(O)NC1=O: NC(=O)C1NC(=O)NC1=O | -131.0 | -129.6 | >99